Enthalpies of homolysis (calculated, gas phase, 298.15 K, from a machine-learned potential, ±3 kJ/mol)

**CC12CCCCCC1CCCC2(CO)NO**

bond: radicals formed | enthalpy of homolysis (kJ/mol)
O-H: CC12CCCCCC1CCCC2(C[O])NO + hydrogen atom, [H] | 440
C-H: [CH2]C12CCCCCC1CCCC2(CO)NO + hydrogen atom, [H] | 428
C-H: CC12CCCCCC1C[CH]CC2(CO)NO + hydrogen atom, [H] | 423
C-H: CC12CCCCCC1CC[CH]C2(CO)NO + hydrogen atom, [H] | 423
C-H: CC12CCCCCC1[CH]CCC2(CO)NO + hydrogen atom, [H] | 423
C-H: CC12C[CH]CCCC1CCCC2(CO)NO + hydrogen atom, [H] | 416
C-H: CC12CC[CH]CCC1CCCC2(CO)NO + hydrogen atom, [H] | 413
C-H: CC12CCC[CH]CC1CCCC2(CO)NO + hydrogen atom, [H] | 412
C-H: CC12CCCC[CH]C1CCCC2(CO)NO + hydrogen atom, [H] | 409
C-H: CC12[CH]CCCCC1CCCC2(CO)NO + hydrogen atom, [H] | 400
C-O: [CH2]C1(NO)CCCC2CCCCCC21C + hydroxyl radical, [OH] | 398
C-H: CC12CCCCC[C]1CCCC2(CO)NO + hydrogen atom, [H] | 396
C-H: CC12CCCCCC1CCCC2([CH]O)NO + hydrogen atom, [H] | 394
N-H: CC12CCCCCC1CCCC2(CO)[N]O + hydrogen atom, [H] | 346
C-C: methyl radical, [CH3] + OCC1(NO)CCCC2CCCCC[C]21 | 335
C-C: CC12CCCCCC1CCC[C]2NO + [CH2]O | 327
O-H: CC12CCCCCC1CCCC2(CO)N[O] + hydrogen atom, [H] | 305
C-N: CC12CCCCCC1CCC[C]2CO + [NH]O | 294
N-O: CC12CCCCCC1CCCC2([NH])CO + hydroxyl radical, [OH] | 269

**C#Cc1cc2cccc(C(=O)OC)c2[nH]1**

C-C: [C]#C + COC(=O)c1cccc2c[c][nH]c12 | 614
C-H: [C]#Cc1cc2cccc(C(=O)OC)c2[nH]1 + hydrogen atom, [H] | 521
C-H: C#Cc1[c]c2cccc(C(=O)OC)c2[nH]1 + hydrogen atom, [H] | 505
C-H: C#Cc1cc2cc[c]c(C(=O)OC)c2[nH]1 + hydrogen atom, [H] | 477
C-H: C#Cc1cc2c[c]cc(C(=O)OC)c2[nH]1 + hydrogen atom, [H] | 475
C-C: C#Cc1cc2ccc[c]c2[nH]1 + CO[C]=O | 474
C-H: C#Cc1cc2[c]ccc(C(=O)OC)c2[nH]1 + hydrogen atom, [H] | 474
N-H: C#CC1=Cc2cccc(C(=O)OC)c2[N]1 + hydrogen atom, [H] | 426
C-O: C#Cc1cc2cccc([C]=O)c2[nH]1 + methoxy radical, C[O] | 424
C-H: C#Cc1cc2cccc(C(=O)O[CH2])c2[nH]1 + hydrogen atom, [H] | 415
C-O: C#Cc1cc2cccc(C([O])=O)c2[nH]1 + methyl radical, [CH3] | 374

**COC(=O)c1coc(Cl)n1**

C-H: COC(=O)c1[c]oc(Cl)n1 + hydrogen atom, [H] | 515
C-C: CO[C]=O + Clc1n[c]co1 | 469
C-O: methoxy radical, C[O] + O=[C]c1coc(Cl)n1 | 422
C-Cl: COC(=O)c1co[c]n1 + chlorine atom, [Cl] | 417
C-H: [CH2]OC(=O)c1coc(Cl)n1 + hydrogen atom, [H] | 416
C-O: methyl radical, [CH3] + [O]C(=O)c1coc(Cl)n1 | 374